**Computed conformers (gas phase, atoms numbered as in the SMILES, hydrogens last, ±0.4 kJ/mol)**

CC(=O)NCC(=O)c1cccs1:

{"conformer": "1", "shape": "C1-C2-N4-C5 -180°; C2-N4-C5-C6 180°; N4-C5-C6-O7 0°; C5-C6-C8-C9 0°", "relative_energy_kj_per_mol": 0.0}
{"conformer": "2", "shape": "C1-C2-N4-C5 -177°; C2-N4-C5-C6 113°; N4-C5-C6-O7 103°; C5-C6-C8-C9 -4°", "relative_energy_kj_per_mol": 5.8}
{"conformer": "3", "shape": "C1-C2-N4-C5 -178°; C2-N4-C5-C6 -115°; N4-C5-C6-O7 -102°; C5-C6-C8-C9 5°", "relative_energy_kj_per_mol": 5.8}
{"conformer": "4", "shape": "C1-C2-N4-C5 168°; C2-N4-C5-C6 -86°; N4-C5-C6-O7 -49°; C5-C6-C8-C9 -16°", "relative_energy_kj_per_mol": 11.3}

CP(C)c1[nH]ncc1Cl:

{"conformer": "1", "shape": "C1-P2-C4-N5 -129°", "relative_energy_kj_per_mol": 0.0}
{"conformer": "2", "shape": "C1-P2-C4-N5 109°", "relative_energy_kj_per_mol": 6.5}

17
CP(C)c1[nH]ncc1Cl conformer 1, 0.0 kJ/mol
C -0.7905 -0.8819 1.8480
P -1.0050 0.5969 0.7832
C -2.1391 -0.0750 -0.4928
C 0.5659 0.5804 -0.1245
N 1.3218 1.7097 -0.1704
N 2.4579 1.5936 -0.8643
C 2.4553 0.3347 -1.2947
C 1.3014 -0.3353 -0.8618
Cl 0.8959 -1.9665 -1.1948
H -1.7176 -1.0452 2.3972
H -0.5490 -1.7751 1.2750
H 0.0020 -0.6904 2.5693
H -1.7949 -1.0246 -0.8981
H -3.1199 -0.2120 -0.0373
H -2.2390 0.6478 -1.3006
H 1.0895 2.5882 0.2585
H 3.2654 -0.0453 -1.8920

17
CP(C)c1[nH]ncc1Cl conformer 2, 6.5 kJ/mol
C 1.9258 0.9202 -0.2847
P 1.1481 -0.4470 0.6664
C 1.1999 -1.7714 -0.6070
C -0.5914 0.0401 0.4943
N -1.5346 -0.5811 -0.2596
N -2.7619 -0.0437 -0.1615
C -2.6140 0.9718 0.6820
C -1.2837 1.0605 1.1214
Cl -0.6188 2.1991 2.2138
H 1.5079 1.0119 -1.2867
H 2.9973 0.7332 -0.3521
H 1.7763 1.8539 0.2546
H 2.2375 -2.0802 -0.7263
H 0.8280 -1.4397 -1.5779
H 0.6378 -2.6423 -0.2705
H -1.4036 -1.3797 -0.8518
H -3.4505 1.5944 0.9457

C=CC/C=C\OCc1cccs1:

{"conformer": "1", "shape": "C1-C2-C3-C4 -16°; C2-C3-C4-C5 112°; C4-C5-O6-C7 -135°; C5-O6-C7-C8 69°; O6-C7-C8-C9 -110°", "relative_energy_kj_per_mol": 0.0}
{"conformer": "2", "shape": "C1-C2-C3-C4 -120°; C2-C3-C4-C5 -107°; C4-C5-O6-C7 -152°; C5-O6-C7-C8 67°; O6-C7-C8-C9 -121°", "relative_energy_kj_per_mol": 1.7}
{"conformer": "3", "shape": "C1-C2-C3-C4 -118°; C2-C3-C4-C5 -117°; C4-C5-O6-C7 176°; C5-O6-C7-C8 -66°; O6-C7-C8-C9 128°", "relative_energy_kj_per_mol": 1.7}
{"conformer": "4", "shape": "C1-C2-C3-C4 10°; C2-C3-C4-C5 -110°; C4-C5-O6-C7 155°; C5-O6-C7-C8 -69°; O6-C7-C8-C9 -29°", "relative_energy_kj_per_mol": 2.3}
{"conformer": "5", "shape": "C1-C2-C3-C4 -119°; C2-C3-C4-C5 -118°; C4-C5-O6-C7 139°; C5-O6-C7-C8 -69°; O6-C7-C8-C9 -54°", "relative_energy_kj_per_mol": 4.3}

CS[C@](N)(C#N)CCC(C)=O:

{"conformer": "1", "shape": "C1-S2-C3-N4 63°; S2-C3-N4-H15 61°; S2-C3-C7-C8 -176°; C3-C7-C8-C9 82°; C7-C8-C9-C10 -160°", "relative_energy_kj_per_mol": 0.0}
{"conformer": "2", "shape": "C1-S2-C3-N4 62°; S2-C3-N4-H15 52°; S2-C3-C7-C8 172°; C3-C7-C8-C9 175°; C7-C8-C9-C10 -180°", "relative_energy_kj_per_mol": 6.4}
{"conformer": "3", "shape": "C1-S2-C3-N4 174°; S2-C3-N4-H15 -58°; S2-C3-C7-C8 177°; C3-C7-C8-C9 -180°; C7-C8-C9-C10 -177°", "relative_energy_kj_per_mol": 7.1}
{"conformer": "4", "shape": "C1-S2-C3-N4 171°; S2-C3-N4-H15 59°; S2-C3-C7-C8 163°; C3-C7-C8-C9 -89°; C7-C8-C9-C10 156°", "relative_energy_kj_per_mol": 7.7}
{"conformer": "5", "shape": "C1-S2-C3-N4 63°; S2-C3-N4-H15 -179°; S2-C3-C7-C8 59°; C3-C7-C8-C9 -90°; C7-C8-C9-C10 155°", "relative_energy_kj_per_mol": 10.9}

CC(C)(C)/C=C/C(=O)OCOC(F)(F)F:

{"conformer": "1", "shape": "C1-C2-C5-C6 0°; C5-C6-C7-O8 1°; C6-C7-O9-C10 -178°; C7-O9-C10-O11 84°; O9-C10-O11-C12 86°", "relative_energy_kj_per_mol": 0.0}
{"conformer": "2", "shape": "C1-C2-C5-C6 -120°; C5-C6-C7-O8 -174°; C6-C7-O9-C10 -174°; C7-O9-C10-O11 83°; O9-C10-O11-C12 78°", "relative_energy_kj_per_mol": 1.3}
{"conformer": "3", "shape": "C1-C2-C5-C6 -125°; C5-C6-C7-O8 171°; C6-C7-O9-C10 174°; C7-O9-C10-O11 -84°; O9-C10-O11-C12 -81°", "relative_energy_kj_per_mol": 1.4}
{"conformer": "4", "shape": "C1-C2-C5-C6 -1°; C5-C6-C7-O8 -1°; C6-C7-O9-C10 -179°; C7-O9-C10-O11 -179°; O9-C10-O11-C12 -91°", "relative_energy_kj_per_mol": 4.9}

CC(C)(C)/C=C\C(=O)OCOC(F)(F)F:

{"conformer": "1", "shape": "C1-C2-C5-C6 59°; C5-C6-C7-O8 5°; C6-C7-O9-C10 177°; C7-O9-C10-O11 -83°; O9-C10-O11-C12 158°", "relative_energy_kj_per_mol": 0.0}
{"conformer": "2", "shape": "C1-C2-C5-C6 -64°; C5-C6-C7-O8 5°; C6-C7-O9-C10 180°; C7-O9-C10-O11 179°; O9-C10-O11-C12 91°", "relative_energy_kj_per_mol": 0.0}
{"conformer": "3", "shape": "C1-C2-C5-C6 -64°; C5-C6-C7-O8 5°; C6-C7-O9-C10 180°; C7-O9-C10-O11 -171°; O9-C10-O11-C12 -90°", "relative_energy_kj_per_mol": 0.2}
{"conformer": "4", "shape": "C1-C2-C5-C6 -62°; C5-C6-C7-O8 1°; C6-C7-O9-C10 178°; C7-O9-C10-O11 -154°; O9-C10-O11-C12 93°", "relative_energy_kj_per_mol": 0.6}